## Conformers, computed (isolated molecules, atoms numbered as in the SMILES, hydrogens last, machine-learned potential, ±0.4 kJ/mol)

### NC[C@@H]1CC[C@@H](c2ccc(N)cc2)C1=O

conformer: shape, energy above the lowest (kJ/mol)
- 1: H16-N1-C2-C3 -164°; N1-C2-C3-C4 65°; C5-C6-C7-C8 174°; C9-C10-N11-H28 26°, 0.00
- 2: H16-N1-C2-C3 -52°; N1-C2-C3-C4 -174°; C5-C6-C7-C8 -7°; C9-C10-N11-H28 -157°, 3.69
- 3: H16-N1-C2-C3 -65°; N1-C2-C3-C4 -169°; C5-C6-C7-C8 -51°; C9-C10-N11-H28 -157°, 4.31
- 4: H16-N1-C2-C3 68°; N1-C2-C3-C4 -66°; C5-C6-C7-C8 177°; C9-C10-N11-H28 -156°, 4.94
- 5: H16-N1-C2-C3 -51°; N1-C2-C3-C4 -179°; C5-C6-C7-C8 -175°; C9-C10-N11-H28 -27°, 5.60

### NC[C@@H]1CC[C@H](c2ccc(N)cc2)C1=O

- 1: H16-N1-C2-C3 -179°; N1-C2-C3-C4 -169°; C5-C6-C7-C8 174°; C9-C10-N11-H28 27°; hydrogen bond N1-H···O15 2.28 Å, 0.00
- 2: H16-N1-C2-C3 -179°; N1-C2-C3-C4 -169°; C5-C6-C7-C8 -5°; C9-C10-N11-H28 27°; hydrogen bond N1-H···O15 2.28 Å, 0.12
- 3: H16-N1-C2-C3 81°; N1-C2-C3-C4 63°; C5-C6-C7-C8 126°; C9-C10-N11-H28 28°, 0.87
- 4: H16-N1-C2-C3 -52°; N1-C2-C3-C4 -174°; C5-C6-C7-C8 176°; C9-C10-N11-H28 157°, 1.79
- 5: H16-N1-C2-C3 -55°; N1-C2-C3-C4 -173°; C5-C6-C7-C8 178°; C9-C10-N11-H28 28°; hydrogen bond N1-H···O15 2.24 Å, 3.91

### NC[C@@H]1CC[C@@H](c2ccncc2)C1=O

- 1: H15-N1-C2-C3 80°; N1-C2-C3-C4 66°; C5-C6-C7-C8 -1°, 0.00
- 2: H15-N1-C2-C3 149°; N1-C2-C3-C4 56°; C5-C6-C7-C8 180°, 4.48
- 3: H15-N1-C2-C3 -58°; N1-C2-C3-C4 63°; C5-C6-C7-C8 -10°, 5.81
- 4: H15-N1-C2-C3 -173°; N1-C2-C3-C4 -66°; C5-C6-C7-C8 -1°, 5.91
- 5: H15-N1-C2-C3 64°; N1-C2-C3-C4 64°; C5-C6-C7-C8 -110°, 6.47

### NC[C@@H]1CC[C@H](c2ccncc2)C1=O

- 1: H15-N1-C2-C3 78°; N1-C2-C3-C4 63°; C5-C6-C7-C8 169°, 0.00
- 2: H15-N1-C2-C3 -163°; N1-C2-C3-C4 67°; C5-C6-C7-C8 108°, 0.11
- 3: H15-N1-C2-C3 180°; N1-C2-C3-C4 -169°; C5-C6-C7-C8 175°; hydrogen bond N1-H···O14 2.30 Å, 2.20
- 4: H15-N1-C2-C3 165°; N1-C2-C3-C4 54°; C5-C6-C7-C8 112°, 2.45
- 5: H15-N1-C2-C3 -51°; N1-C2-C3-C4 179°; C5-C6-C7-C8 111°, 4.23

### Nc1ccc([C@@H]2CC[C@H](C(=O)O)C2=O)cc1

- 1: H17-N1-C2-C3 27°; C4-C5-C6-C7 65°; C8-C9-C10-O11 17°; C9-C10-O12-H27 12°; hydrogen bond O12-H···O14 1.89 Å, 0.00
- 2: H17-N1-C2-C3 -157°; C4-C5-C6-C7 -174°; C8-C9-C10-O11 20°; C9-C10-O12-H27 11°; hydrogen bond O12-H···O14 1.85 Å, 0.25
- 3: H17-N1-C2-C3 26°; C4-C5-C6-C7 84°; C8-C9-C10-O11 19°; C9-C10-O12-H27 12°; hydrogen bond O12-H···O14 1.85 Å, 2.58
- 4: H17-N1-C2-C3 -27°; C4-C5-C6-C7 -122°; C8-C9-C10-O11 -30°; C9-C10-O12-H27 176°, 2.61
- 5: H17-N1-C2-C3 156°; C4-C5-C6-C7 -178°; C8-C9-C10-O11 17°; C9-C10-O12-H27 12°; hydrogen bond O12-H···O14 1.90 Å, 2.66

### Nc1ccc([C@@H]2CC[C@@H](C(F)F)C2=O)cc1

- 1: H17-N1-C2-C3 156°; C4-C5-C6-C7 1°; C8-C9-C10-F11 -64°, 0.00
- 2: H17-N1-C2-C3 156°; C4-C5-C6-C7 2°; C8-C9-C10-F11 -67°, 1.27
- 3: H17-N1-C2-C3 157°; C4-C5-C6-C7 -61°; C8-C9-C10-F11 -68°, 4.66
- 4: H17-N1-C2-C3 157°; C4-C5-C6-C7 65°; C8-C9-C10-F11 -47°, 8.68
- 5: H17-N1-C2-C3 156°; C4-C5-C6-C7 -180°; C8-C9-C10-F11 67°, 12.78